Calculated geometry (isolated molecules, Å, at the energy minimum):

C#CC/C=C/CS, C6H8S

Rotational constants (GHz): 4.668, 0.881, 0.792

15
C#CC/C=C/CS C6H8S
C -1.1675 -1.9617 -2.1022
C -0.3119 -1.1320 -1.9259
C 0.7186 -0.1229 -1.6998
C 0.6118 0.5914 -0.3794
C -0.3079 0.3583 0.5554
C -0.3476 1.0922 1.8516
S -0.1006 -0.0111 3.2794
H -1.9171 -2.6952 -2.2651
H 0.6808 0.6102 -2.5088
H 1.7008 -0.5964 -1.7721
H 1.3651 1.3531 -0.2067
H -1.0566 -0.4093 0.3991
H -1.3312 1.5289 2.0244
H 0.3869 1.8944 1.8750
H 1.0766 -0.4999 2.8752

CC(=O)N/C=C\CS, C5H9NOS

Rotational constants (GHz): 3.106, 0.871, 0.712

17
CC(=O)N/C=C\CS C5H9NOS
C -0.9019 -1.8752 -1.9707
C -1.1175 -0.4568 -1.5116
O -1.8530 0.3165 -2.0896
N -0.4051 -0.0956 -0.3920
C -0.3793 1.2142 0.0693
C 0.2187 1.5910 1.2054
C 0.8717 0.6607 2.1785
S 2.2733 -0.3117 1.5114
H -0.4901 -2.5120 -1.1909
H -0.2132 -1.8641 -2.8143
H -1.8500 -2.2769 -2.3146
H 0.2672 -0.7431 -0.0117
H -0.8913 1.9121 -0.5752
H 0.2081 2.6428 1.4502
H 0.1724 -0.1061 2.5176
H 1.2148 1.2009 3.0554
H 2.8752 0.7034 0.8827

CC(=O)O/C=C/CS, C5H8O2S

Rotational constants (GHz): 5.828, 0.551, 0.537

16
CC(=O)O/C=C/CS C5H8O2S
C 2.2873 0.6644 -2.2670
C 1.2356 1.0527 -1.2766
O 0.9715 2.1684 -0.9238
O 0.5973 -0.0573 -0.8117
C -0.4088 0.1418 0.1121
C -1.0511 -0.9043 0.6195
C -2.1328 -0.7383 1.6279
S -1.7250 -1.5133 3.2252
H 1.8313 0.1162 -3.0885
H 2.7797 1.5560 -2.6365
H 3.0098 0.0049 -1.7909
H -0.6070 1.1734 0.3611
H -0.7732 -1.9072 0.3237
H -3.0440 -1.2466 1.3139
H -2.3720 0.3119 1.7800
H -0.5986 -0.8229 3.4318

CC/C=C\CS, C5H10S

Rotational constants (GHz): 7.232, 1.123, 1.083

16
CC/C=C\CS C5H10S
C -0.2466 1.5174 -1.7278
C 0.5830 0.4938 -0.9546
C -0.2056 -0.7386 -0.6345
C -0.6085 -1.1524 0.5712
C -0.3389 -0.4616 1.8649
S 0.8315 -1.3885 2.9121
H -0.6577 1.0768 -2.6358
H -1.0807 1.8715 -1.1233
H 0.3586 2.3765 -2.0135
H 0.9805 0.9493 -0.0482
H 1.4456 0.2057 -1.5596
H -0.4846 -1.3469 -1.4886
H -1.1603 -2.0818 0.6440
H -1.2457 -0.4118 2.4671
H 0.0237 0.5527 1.7277
H 1.8057 -1.4622 1.9990

COC/C=C/CS, C5H10OS

Rotational constants (GHz): 4.379, 0.867, 0.758

17
COC/C=C/CS C5H10OS
C -0.0541 -2.3281 -0.6408
O -0.3608 -2.2019 0.7306
C 0.3013 -1.1019 1.3293
C -0.2725 0.2112 0.8971
C 0.4236 1.1476 0.2517
C -0.1559 2.4428 -0.2021
S -0.0943 2.6205 -2.0137
H 1.0185 -2.4906 -0.7865
H -0.3518 -1.4423 -1.2070
H -0.6005 -3.1906 -1.0101
H 1.3733 -1.1332 1.1010
H 0.1752 -1.2387 2.4026
H -1.3223 0.3749 1.1194
H 1.4656 0.9705 0.0056
H -1.1802 2.5596 0.1442
H 0.4253 3.2885 0.1652
H -0.7906 1.5118 -2.2866

C[S@](=O)/C=C\CS, C4H8OS2

Rotational constants (GHz): 3.807, 1.016, 0.889

15
C[S@](=O)/C=C\CS C4H8OS2
C -2.4036 -0.0242 -0.9838
S -1.1415 0.6822 0.0792
O -0.2856 1.5399 -0.7832
C -0.2755 -0.8507 0.3579
C 0.9873 -0.8646 0.7920
C 1.8118 0.3365 1.1124
S 2.9537 0.7277 -0.2486
H -2.9944 -0.7393 -0.4137
H -1.9212 -0.4960 -1.8371
H -3.0296 0.8017 -1.3104
H -0.8106 -1.7644 0.1338
H 1.4834 -1.8239 0.8802
H 2.4436 0.1363 1.9757
H 1.2065 1.2142 1.3202
H 1.9755 1.1247 -1.0747